Calculated geometry and vibrations (isolated molecules, Å, at the energy minimum)

CC(C)(C)N1CSC[C@H](/C=C\c2ccccc2)[C@@H]1C(=O)O, C17H23NO2S:

44
C17H23NO2S
C 2.0682 -2.5341 0.6041
C 0.6753 -1.9758 0.9175
C 0.8126 -0.7955 1.8781
C -0.1526 -3.0463 1.6315
N -0.0735 -1.5571 -0.2984
C -0.1680 -2.5787 -1.3272
S -1.6078 -2.3458 -2.3922
C -1.1763 -0.6868 -2.9511
C -0.9287 0.2439 -1.7709
C -0.6354 1.6456 -2.2508
C -0.5838 2.7418 -1.4833
C -0.8469 2.7868 -0.0290
C -2.0356 2.3000 0.5198
C -2.2424 2.3203 1.8944
C -1.2654 2.8320 2.7413
C -0.0858 3.3374 2.2043
C 0.1181 3.3205 0.8299
C 0.2020 -0.2296 -0.8315
C 1.5574 -0.1001 -1.5215
O 1.8942 -0.6527 -2.5395
O 2.3978 0.7113 -0.8411
H 2.7032 -1.7846 0.1331
H 2.5559 -2.8495 1.5270
H 2.0118 -3.4002 -0.0547
H -0.1550 -0.3239 2.0568
H 1.1926 -1.1653 2.8298
H 1.5101 -0.0416 1.5166
H 0.3297 -3.3100 2.5726
H -0.2467 -3.9628 1.0517
H -1.1512 -2.6658 1.8406
H 0.7189 -2.6326 -1.9638
H -0.3179 -3.5484 -0.8632
H -0.3037 -0.7322 -3.6017
H -2.0246 -0.3269 -3.5332
H -1.8221 0.2280 -1.1472
H -0.3875 1.7532 -3.3017
H -0.2807 3.6752 -1.9446
H -2.8063 1.9176 -0.1350
H -3.1688 1.9406 2.3020
H -1.4263 2.8464 3.8100
H 0.6754 3.7437 2.8554
H 1.0406 3.7051 0.4149
H 0.2087 0.4675 -0.0015
H 3.2207 0.7295 -1.3482

Vibrational wavenumbers, cm⁻¹: 22, 31, 43, 56, 64, 76, 103, 108, 134, 179, 202, 212, 243, 246, 252, 256, 304, 313, 329, 340, 363, 372, 389, 405, 412, 430, 468, 468, 496, 521, 528, 558, 626, 639, 669, 689, 712, 737, 750, 771, 772, 789, 803, 829, 857, 862, 873, 904, 927, 937, 943, 956, 960, 990, 991, 1007, 1016, 1020, 1042, 1048, 1049, 1054, 1087, 1098, 1133, 1162, 1170, 1173, 1197, 1198, 1213, 1234, 1240, 1259, 1262, 1281, 1299, 1308, 1311, 1320, 1334, 1352, 1357, 1395, 1402, 1406, 1423, 1430, 1432, 1470, 1478, 1480, 1486, 1490, 1504, 1514, 1517, 1531, 1532, 1623, 1649, 1682, 1795, 3030, 3034, 3038, 3044, 3058, 3081, 3109, 3111, 3116, 3118, 3121, 3124, 3128, 3138, 3146, 3154, 3159, 3176, 3182, 3190, 3198, 3208, 3748
Zero-point energy: 979.6 kJ/mol
Entropy at 298.15 K (vibrations below 60 cm^-1 counted as 60): 617.7 J/(mol K)
Rotational constants (GHz): 0.392, 0.239, 0.211

CC(C)(C)N1OC[C@H](C#N)[C@@H]1C(N)=O, C9H15N3O2:

29
C9H15N3O2
C 1.3233 1.0236 1.4846
C 0.1607 1.3724 0.5618
C -0.9129 2.1112 1.3516
C 0.6475 2.2442 -0.5950
N -0.4410 0.0925 0.1134
O -1.4932 0.4412 -0.8283
C -1.8285 -0.8066 -1.3733
C -0.4633 -1.4006 -1.7460
C -0.4975 -2.8567 -1.8311
N -0.5867 -4.0065 -1.9086
C 0.4576 -0.8037 -0.6422
C 1.0681 -1.8834 0.2450
N 0.3037 -2.2555 1.2921
O 2.1370 -2.3817 -0.0462
H 1.7362 1.9457 1.8908
H 2.1258 0.5047 0.9601
H 0.9908 0.4014 2.3141
H -1.2767 1.4876 2.1673
H -0.4950 3.0257 1.7711
H -1.7535 2.3733 0.7139
H 1.4593 1.7754 -1.1504
H 1.0289 3.1825 -0.1943
H -0.1652 2.4676 -1.2818
H -2.4713 -0.6363 -2.2318
H -2.3329 -1.4373 -0.6372
H -0.1484 -1.0113 -2.7116
H 1.2903 -0.2862 -1.1157
H 0.6352 -2.9834 1.8973
H -0.4983 -1.6999 1.5303

Vibrational wavenumbers, cm⁻¹: 33, 63, 83, 115, 138, 166, 189, 218, 242, 250, 273, 294, 316, 326, 335, 342, 390, 404, 471, 515, 523, 540, 570, 599, 617, 670, 767, 803, 855, 885, 933, 939, 950, 964, 969, 1031, 1046, 1054, 1071, 1094, 1105, 1109, 1133, 1236, 1266, 1275, 1283, 1303, 1309, 1321, 1344, 1382, 1399, 1404, 1407, 1431, 1483, 1493, 1496, 1506, 1510, 1513, 1529, 1597, 1778, 2299, 3038, 3042, 3044, 3048, 3088, 3104, 3115, 3120, 3122, 3130, 3139, 3143, 3147, 3586, 3732
Zero-point energy: 637.3 kJ/mol
Entropy at 298.15 K (vibrations below 60 cm^-1 counted as 60): 496.1 J/(mol K)
Rotational constants (GHz): 1.124, 0.568, 0.455

CC(C)(C)N1c2nocc2[C@H]2SCC[C@@]21S, C11H16N2OS2:

32
C11H16N2OS2
C 1.7924 -1.3441 -0.9183
C 1.6039 -0.4687 0.3109
C 1.9881 -1.2630 1.5579
C 2.4934 0.7711 0.1966
N 0.1673 -0.1226 0.4585
C -0.2380 0.7749 1.4446
N 0.3495 1.3017 2.4832
O -0.6612 2.1177 3.0537
C -1.7923 2.0205 2.3164
C -1.5896 1.1960 1.2756
C -2.0931 0.3655 0.1568
S -3.3682 0.6951 -1.0607
C -2.5519 -0.5063 -2.2095
C -1.2143 -0.9832 -1.5972
C -0.7843 0.1171 -0.6363
S -0.2374 1.6234 -1.5727
H 1.5845 -0.7949 -1.8356
H 1.1595 -2.2299 -0.8752
H 2.8308 -1.6698 -0.9542
H 3.0390 -1.5454 1.4998
H 1.3845 -2.1671 1.6298
H 1.8414 -0.6697 2.4583
H 2.2847 1.3301 -0.7136
H 2.3573 1.4293 1.0522
H 3.5364 0.4550 0.1688
H -2.6238 2.6046 2.6672
H -2.3293 -0.6108 0.5939
H -3.2212 -1.3429 -2.3878
H -2.3848 0.0154 -3.1486
H -1.3638 -1.9030 -1.0293
H -0.4977 -1.1698 -2.3903
H -1.4617 1.9738 -1.9951

Vibrational wavenumbers, cm⁻¹: 65, 85, 118, 140, 174, 175, 198, 220, 231, 260, 264, 289, 303, 313, 324, 343, 349, 393, 416, 440, 453, 538, 553, 563, 566, 582, 678, 700, 744, 788, 803, 830, 845, 849, 877, 895, 917, 937, 953, 971, 976, 982, 1006, 1049, 1063, 1068, 1110, 1112, 1157, 1179, 1198, 1235, 1249, 1261, 1265, 1293, 1298, 1310, 1325, 1342, 1405, 1407, 1432, 1436, 1482, 1487, 1494, 1499, 1502, 1512, 1514, 1531, 1577, 1710, 2658, 3003, 3039, 3040, 3046, 3058, 3083, 3118, 3120, 3125, 3126, 3135, 3137, 3142, 3151, 3280
Zero-point energy: 681.1 kJ/mol
Entropy at 298.15 K (vibrations below 60 cm^-1 counted as 60): 506.2 J/(mol K)
Rotational constants (GHz): 0.606, 0.456, 0.323